# Computed conformers of C[C@@H](CN)[C@H]1N[C@@](F)(CN)CC[C@@H]2CC[C@@H](NCF)C[C@@H]21 (isolated molecules, atoms numbered as in the SMILES, hydrogens last, from a machine-learned potential, ±0.004 eV)

conformer: shape | ΔE (eV)
1: C1-C2-C3-N4 69°; C2-C3-N4-H28 86°; C1-C2-C5-N6 -47°; N6-C7-C9-N10 -168°; C7-C9-N10-H34 -69°; C12 on C13 equatorial; N17 on C16 equatorial; C5 on C21 axial; hydrogen bond N6-H···N4 2.13 Å | 0.000
2: C1-C2-C3-N4 -179°; C2-C3-N4-H28 54°; C1-C2-C5-N6 -64°; N6-C7-C9-N10 64°; C7-C9-N10-H34 -62° | 0.027
3: C1-C2-C3-N4 -180°; C2-C3-N4-H28 159°; C1-C2-C5-N6 -56°; N6-C7-C9-N10 65°; C7-C9-N10-H34 -70°; C12 on C13 equatorial; N17 on C16 equatorial; C5 on C21 axial | 0.165
4: C1-C2-C3-N4 -68°; C2-C3-N4-H28 -174°; C1-C2-C5-N6 163°; N6-C7-C9-N10 -177°; C7-C9-N10-H34 -177° | 0.203
5: C1-C2-C3-N4 177°; C2-C3-N4-H28 -65°; C1-C2-C5-N6 -61°; N6-C7-C9-N10 -53°; C7-C9-N10-H34 -73°; hydrogen bond N6-H···N10 2.20 Å | 0.204